Proton affinities of CCCN=C[SiH3] (calculated, isolated molecules, 298.15 K, from a machine-learned potential, ±1.8 kJ/mol)

ion formed: atom, proton affinity (kJ/mol)
CCC[NH+]=C[SiH3]: N, 939